## Heats of reaction (computed, gas phase, 298.15 K, from a machine-learned potential, ±0.8 kcal/mol)

reaction: type; heat of reaction (kcal/mol)
CN(C)c1cc(F)cc(C(F)F)c1 + chlorine (ClCl) → CN(C)c1cc(F)cc(C(F)(F)Cl)c1 + hydrogen chloride (Cl): chlorination of a saturated carbon; -29.8
CN(C)c1cc(F)cc(C(F)F)c1 + methane (C) → Cc1cc(F)cc(N(C)C)c1 + FCF: exchange of groups with methane; 5.7